# Calculated effects of one substituent (isolated molecules, 298.15 K, ±2 kJ/mol)

## Bond dissociation enthalpy

substituent: molecule; product; bond dissociation enthalpy (kJ/mol)
- formyl: O=CCNc1ccccc1; O=C[CH]Nc1ccccc1 + [H]; 309.6
- acetyl: CC(=O)CNc1ccccc1; CC(=O)[CH]Nc1ccccc1 + [H]; 316.5
- carboxy: O=C(O)CNc1ccccc1; O=C(O)[CH]Nc1ccccc1 + [H]; 327.6
- ethynyl: C#CCNc1ccccc1; C#C[CH]Nc1ccccc1 + [H]; 334.1
- phenyl: c1ccc(CNc2ccccc2)cc1; [CH](Nc1ccccc1)c1ccccc1 + [H]; 334.8
- carbamoyl: NC(=O)CNc1ccccc1; NC(=O)[CH]Nc1ccccc1 + [H]; 338.0
- nitro: O=[N+]([O-])CNc1ccccc1; O=[N+]([O-])[CH]Nc1ccccc1 + [H]; 346.1
- methylsulfonyl: CS(=O)(=O)CNc1ccccc1; CS(=O)(=O)[CH]Nc1ccccc1 + [H]; 366.9
- methylthio: CSCNc1ccccc1; CS[CH]Nc1ccccc1 + [H]; 367.5
- mercapto: SCNc1ccccc1; S[CH]Nc1ccccc1 + [H]; 372.7
- hydroxymethyl: OCCNc1ccccc1; OC[CH]Nc1ccccc1 + [H]; 375.5
- trifluoromethyl: FC(F)(F)CNc1ccccc1; FC(F)(F)[CH]Nc1ccccc1 + [H]; 376.3
- dimethylamino: CN(C)CNc1ccccc1; CN(C)[CH]Nc1ccccc1 + [H]; 377.4
- cyclopropyl: c1ccc(NCC2CC2)cc1; [CH](Nc1ccccc1)C1CC1 + [H]; 377.6
- benzyl: c1ccc(CCNc2ccccc2)cc1; [CH](Cc1ccccc1)Nc1ccccc1 + [H]; 382.4
- acetamido: CC(=O)NCNc1ccccc1; CC(=O)N[CH]Nc1ccccc1 + [H]; 391.1
- hydroxy: OCNc1ccccc1; O[CH]Nc1ccccc1 + [H]; 393.1
- chloro: ClCNc1ccccc1; Cl[CH]Nc1ccccc1 + [H]; 396.7
- bromo: BrCNc1ccccc1; Br[CH]Nc1ccccc1 + [H]; 402.2
- fluoro: FCNc1ccccc1; F[CH]Nc1ccccc1 + [H]; 412.4

- dimethylamino: CN(C)CNC(=O)c1cccc(S(C)(=O)=O)c1; CN(C)CNC(=O)c1[c]c(S(C)(=O)=O)ccc1 + [H]; 470.6
- isopropyl: CC(C)CNC(=O)c1cccc(S(C)(=O)=O)c1; CC(C)CNC(=O)c1[c]c(S(C)(=O)=O)ccc1 + [H]; 470.7
- amino: CS(=O)(=O)c1cccc(C(=O)NCN)c1; CS(=O)(=O)c1[c]c(C(=O)NCN)ccc1 + [H]; 470.8
- chloro: CS(=O)(=O)c1cccc(C(=O)NCCl)c1; CS(=O)(=O)c1[c]c(C(=O)NCCl)ccc1 + [H]; 470.9
- acetoxy: CC(=O)OCNC(=O)c1cccc(S(C)(=O)=O)c1; CC(=O)OCNC(=O)c1[c]c(S(C)(=O)=O)ccc1 + [H]; 470.9
- cyclopropyl: CS(=O)(=O)c1cccc(C(=O)NCC2CC2)c1; CS(=O)(=O)c1[c]c(C(=O)NCC2CC2)ccc1 + [H]; 470.9
- methyl: CCNC(=O)c1cccc(S(C)(=O)=O)c1; CCNC(=O)c1[c]c(S(C)(=O)=O)ccc1 + [H]; 471.2
- H: CNC(=O)c1cccc(S(C)(=O)=O)c1; CNC(=O)c1[c]c(S(C)(=O)=O)ccc1 + [H]; 471.3
- trifluoromethyl: CS(=O)(=O)c1cccc(C(=O)NCC(F)(F)F)c1; CS(=O)(=O)c1[c]c(C(=O)NCC(F)(F)F)ccc1 + [H]; 471.3
- fluoro: CS(=O)(=O)c1cccc(C(=O)NCF)c1; CS(=O)(=O)c1[c]c(C(=O)NCF)ccc1 + [H]; 471.4
- methoxy: COCNC(=O)c1cccc(S(C)(=O)=O)c1; COCNC(=O)c1[c]c(S(C)(=O)=O)ccc1 + [H]; 471.4
- vinyl: C=CCNC(=O)c1cccc(S(C)(=O)=O)c1; C=CCNC(=O)c1[c]c(S(C)(=O)=O)ccc1 + [H]; 471.5
- methylthio: CSCNC(=O)c1cccc(S(C)(=O)=O)c1; CSCNC(=O)c1[c]c(S(C)(=O)=O)ccc1 + [H]; 471.6
- carboxy: CS(=O)(=O)c1cccc(C(=O)NCC(=O)O)c1; CS(=O)(=O)c1[c]c(C(=O)NCC(=O)O)ccc1 + [H]; 472.1
- acetyl: CC(=O)CNC(=O)c1cccc(S(C)(=O)=O)c1; CC(=O)CNC(=O)c1[c]c(S(C)(=O)=O)ccc1 + [H]; 472.2
- acetamido: CC(=O)NCNC(=O)c1cccc(S(C)(=O)=O)c1; CC(=O)NCNC(=O)c1[c]c(S(C)(=O)=O)ccc1 + [H]; 472.3
- ethynyl: C#CCNC(=O)c1cccc(S(C)(=O)=O)c1; C#CCNC(=O)c1[c]c(S(C)(=O)=O)ccc1 + [H]; 472.3
- carbamoyl: CS(=O)(=O)c1cccc(C(=O)NCC(N)=O)c1; CS(=O)(=O)c1[c]c(C(=O)NCC(N)=O)ccc1 + [H]; 472.6
- aminomethyl: CS(=O)(=O)c1cccc(C(=O)NCCN)c1; CS(=O)(=O)c1[c]c(C(=O)NCCN)ccc1 + [H]; 472.7
- methoxycarbonyl: COC(=O)CNC(=O)c1cccc(S(C)(=O)=O)c1; COC(=O)CNC(=O)c1[c]c(S(C)(=O)=O)ccc1 + [H]; 474.4

## Deprotonation enthalpy

substituent: molecule; product; deprotonation enthalpy (kJ/mol)
- carboxy: CC(=O)CN(C)C(=O)CC(=O)O; CC(=O)CN(C)C(=O)[CH-]C(=O)O; 1401.8
- formyl: CC(=O)CN(C)C(=O)CC=O; CC(=O)CN(C)C(=O)[CH-]C=O; 1412.0
- cyano: CC(=O)CN(C)C(=O)CC#N; CC(=O)CN(C)C(=O)[CH-]C#N; 1423.4
- methylsulfonyl: CC(=O)CN(C)C(=O)CS(C)(=O)=O; CC(=O)CN(C)C(=O)[CH-]S(C)(=O)=O; 1429.2
- 4-pyridyl: CC(=O)CN(C)C(=O)Cc1ccncc1; CC(=O)CN(C)C(=O)[CH-]c1ccncc1; 1434.6
- methoxycarbonyl: COC(=O)CC(=O)N(C)CC(C)=O; COC(=O)[CH-]C(=O)N(C)CC(C)=O; 1439.4
- trifluoromethyl: CC(=O)CN(C)C(=O)CC(F)(F)F; CC(=O)CN(C)C(=O)[CH-]C(F)(F)F; 1458.7
- phenyl: CC(=O)CN(C)C(=O)Cc1ccccc1; CC(=O)CN(C)C(=O)[CH-]c1ccccc1; 1471.1
- mercapto: CC(=O)CN(C)C(=O)CS; CC(=O)CN(C)C(=O)[CH-]S; 1492.1
- vinyl: C=CCC(=O)N(C)CC(C)=O; C=C[CH-]C(=O)N(C)CC(C)=O; 1492.6
- hydroxymethyl: CC(=O)CN(C)C(=O)CCO; CC(=O)CN(C)C(=O)[CH-]CO; 1507.6
- benzyl: CC(=O)CN(C)C(=O)CCc1ccccc1; CC(=O)CN(C)C(=O)[CH-]Cc1ccccc1; 1510.8
- methylthio: CSCC(=O)N(C)CC(C)=O; CS[CH-]C(=O)N(C)CC(C)=O; 1513.7
- cyclopropyl: CC(=O)CN(C)C(=O)CC1CC1; CC(=O)CN(C)C(=O)[CH-]C1CC1; 1525.5
- tert-butyl: CC(=O)CN(C)C(=O)CC(C)(C)C; CC(=O)CN(C)C(=O)[CH-]C(C)(C)C; 1526.7
- hydroxy: CC(=O)CN(C)C(=O)CO; CC(=O)CN(C)C(=O)[CH-]O; 1528.2
- dimethylamino: CC(=O)CN(C)C(=O)CN(C)C; CC(=O)CN(C)C(=O)[CH-]N(C)C; 1533.9
- methoxy: COCC(=O)N(C)CC(C)=O; CO[CH-]C(=O)N(C)CC(C)=O; 1536.1
- ethyl: CCCC(=O)N(C)CC(C)=O; CC[CH-]C(=O)N(C)CC(C)=O; 1536.7
- amino: CC(=O)CN(C)C(=O)CN; CC(=O)CN(C)C(=O)[CH-]N; 1537.2